## Geometry (calculated, gas phase, Å, at the energy minimum)

25
C8H14N2O
H -1.1811 -0.3667 3.4286
H 0.9111 0.9356 3.0459
H -2.0705 -1.0828 2.0740
H 1.5567 -1.4194 1.1436
N -1.7807 0.0519 -0.3331
C -0.5231 -0.0048 0.0790
H 0.0588 -2.3196 1.3957
C 1.1893 0.3961 -3.7616
C 0.6321 -1.4517 1.7208
C 0.3908 0.1076 -1.0051
H 1.4647 0.0991 -0.9770
H -2.0430 0.6636 2.2733
N -1.6948 0.1991 -1.6801
C -0.4199 0.2375 -2.1088
H 1.5918 1.0935 1.4238
C -1.4490 -0.2426 2.3786
H 0.8924 -1.5837 2.7720
H 0.1132 1.9619 1.8456
C 0.6611 1.0305 1.9882
H 1.2362 0.5202 -4.8373
H -2.5240 0.2763 -2.2372
O -0.1901 0.3811 -3.4225
C -0.1798 -0.1667 1.5364
H 1.6948 1.2268 -3.2687
H 1.6627 -0.5429 -3.4739
SMILES: COc1cc(C(C)(C)C)n[nH]1

25
C7H11FN2O3S
H 0.6204 -4.0378 -0.5654
C -0.4769 -2.8817 0.6065
O 0.5845 1.4125 -0.6050
H 2.3649 2.0765 0.1992
H -0.9182 -0.9303 -1.1297
O 1.6677 -0.4500 0.0194
O -0.9102 -3.7804 1.3019
H 2.5256 3.9926 -1.4025
C 1.8635 2.0684 -0.7664
H -1.1728 -1.5885 2.9331
H -2.5910 -1.8669 1.9058
H 2.4647 1.4812 -1.4572
H 1.0807 -2.4124 -0.5885
C 0.6435 0.1452 -0.2015
H 1.0835 3.4180 -2.2444
C -1.6579 -1.3153 2.0000
F -3.0260 -0.0247 -0.3745
H 0.9625 4.0093 -0.5820
S -1.9588 0.4663 1.9811
C 1.5865 3.4560 -1.2806
N 0.3257 -3.0777 -0.5000
H -1.6862 1.4591 -0.1757
N -0.7829 -1.5630 0.8631
C -0.7334 -0.5132 -0.1351
C -1.8595 0.4566 0.1983
SMILES: CCOC(=O)[C@@H]1[C@@H](F)SCN1C(N)=O

18
C6H9NO2
H 1.9394 0.4605 -1.1966
O 0.6291 0.6787 2.7151
H 2.1132 -0.5841 0.2187
C -0.1260 -1.2518 -1.1625
H 0.0607 -1.3390 1.4780
H -0.4257 -3.0674 -2.4864
H -0.3460 1.3280 -1.8711
H -0.5734 1.9910 -0.2473
H 1.7126 1.1236 0.4281
C -0.5062 -0.5075 1.0720
H -1.5612 -0.7468 0.9891
C -0.7123 1.1091 -0.8701
H -1.7771 0.8917 -0.9290
C -0.2872 -2.2198 -1.8623
C 0.0615 -0.0811 -0.2952
C 1.5538 0.2499 -0.2010
N -0.4046 0.5978 2.0679
O -1.3507 1.3672 2.1527
SMILES: C#CC(C)(C)C[N+](=O)[O-]